Computed tautomers (isolated molecules, 298.15 K, machine-learned potential, ±2 kJ/mol):

tautomer A: tautomer B | ΔH (A to B) (kJ/mol) | ΔG (A to B) (kJ/mol)
- O=NCCNc1cccc(F)c1: ON=CCNc1cccc(F)c1 | -63 | -64